**Proton affinities (computed, gas phase, 298.15 K, machine-learned potential, ±0.5 kcal/mol)**

**C#Cc1cccc(OC[N+](=O)[O-])c1**

ion formed	atom	proton affinity (kcal/mol)
C#Cc1cccc([OH+]C[N+](=O)[O-])c1	O	177.0

**Cc1cnc(C)nn1**

ion formed	atom	proton affinity (kcal/mol)
Cc1cnc(C)[nH+]n1	N	218.6
Cc1ncc(C)[nH+]n1	N	215.7
Cc1c[nH+]c(C)nn1	N	206.9

**CSCC(=O)C=C(O)CC(C)=O**

ion formed	atom	proton affinity (kcal/mol)
CSCC(=[OH+])C=C(O)CC(C)=O	O	217.8
C[SH+]CC(=O)C=C(O)CC(C)=O	S	206.7